# Enthalpies of isomers, computed (gas phase, 298.15 K, from a machine-learned potential, ±0.2 kcal/mol)

## C15H13ClO2

| isomer | enthalpy above the lowest of these (kcal/mol) |
| --- | --- |
| C=C[C@H](O/C=C\c1ccco1)c1ccc(Cl)cc1 | 0.0 |
| C=C[C@H](O/C=C/c1ccco1)c1ccc(Cl)cc1 | 0.8 |

## C5H12BrNOS

| isomer | enthalpy above the lowest of these (kcal/mol) |
| --- | --- |
| CN(C)C[C@H](Br)[S@@](C)=O | 0.0 |
| CN(C)C[C@H](Br)[S@](C)=O | 0.5 |

## C9H14FNO

| isomer | enthalpy above the lowest of these (kcal/mol) |
| --- | --- |
| C=C[C@H](CF)N/C=C\CC(C)=O | 0.0 |
| C=C[C@H](CF)N/C=C/CC(C)=O | 1.9 |